# Calculated isomers (gas phase, 298.15 K)

## C10H15N3OS2 (±0.3 kcal/mol)

isomer	enthalpy above the lowest of these (kcal/mol)
c1nnc(C[C@@H]2CSC[C@H]3CNCS[C@@H]32)o1	0.0
c1nnc(C[C@@H]2CSC[C@H]3CNCS[C@H]32)o1	1.7
c1nnc(C[C@@H]2CSC[C@@H]3CNCS[C@@H]32)o1	2.3
c1nnc(C[C@@H]2CSC[C@@H]3CNCS[C@H]32)o1	2.8

## C14H23N5O3 (±0.9 kcal/mol)

isomer	enthalpy above the lowest of these (kcal/mol)
C=C[C@@H]1CCN(C(=C)C(N)=O)[C@H](NC(=O)CC(N)=O)[C@H]1NC	0.0
CN1CC[C@@H](Oc2c[nH]nc2NC(=O)NC2CCCC2)OC1	22.1
COC(=O)NC(=O)c1n[nH]nc1N(C)C1CCCCCCC1	23.7
O=C(N[C@@H]1CCOC1)N[C@H](Cc1c[nH]nn1)[C@H]1CCCCO1	24.8
CN[C@@H](c1cnccc1NN)N(C[C@H]1CCOC1)C(=O)OC	37.7
C=CC[C@@]1(C(C)C)COO[C@H]1[C@@H](NC(C)=O)Nc1cn[nH]n1	95.4
O/N=C/[C@@]12CCCCCC[C@@H]1C[C@H](Cc1nnon1)NCO2	117.0